# Isomers of C6H13NO2S (computed, gas phase, 298.15 K, machine-learned potential, ±0.8 kJ/mol)

| isomer | enthalpy above the lowest of these (kJ/mol) |
| --- | --- |
| CN(/C=C/CO)C[S@](C)=O | 0.0 |
| CN(/C=C\CO)C[S@](C)=O | 12.8 |